Computed bond dissociation enthalpies of C=C(O)CCO (gas phase, 298.15 K, machine-learned potential, ±0.4 kcal/mol):

bond	radicals formed	bond dissociation enthalpy (kcal/mol)
C-H	[CH]=C(O)CCO + hydrogen atom ([H])	113.7
C-O	C=[C]CCO + hydroxyl radical ([OH])	109.9
O-H	C=C(O)CC[O] + hydrogen atom ([H])	105.8
C-C	C=[C]O + [CH2]CO	103.4
C-O	[CH2]CC(=C)O + hydroxyl radical ([OH])	96.0
C-H	C=C(O)C[CH]O + hydrogen atom ([H])	95.0
C-H	C=C(O)[CH]CO + hydrogen atom ([H])	90.7
O-H	C=C([O])CCO + hydrogen atom ([H])	83.7
C-C	[CH2]C(=C)O + [CH2]O	75.9